**Molecules heated until they break, 1.5 ps at each temperature, calculated**

SMILES	first breaks at (K)	bonds broken	pieces
N#CC12C3C4C1C1C4(N)C3C12C(=O)O	none up to 4000	none	C10H8N2O2
CC(C)(C)NN[SiH]([SiH](OOSSc1ccc(C2CC2)cc1)c1ccccc1)C(F)(F)S	1800	N–N and O–O	C7H9F2NOSSi2, C9H9OS2 and C4H10N
ONC(F)(F)SC(SC(F)(F)NO)(SC(F)(F)NO)SC(F)(F)NO	2500	2 C–S and N–O	C3H4F4N2O2S3, CH2F2NOS, CHF2N and HO
FOC1CCC1OF	2500	3 C–C, 2 C–H and 2 F–O	C2H4, 2 CO, HF, F and H

* * *

| SMILES | first breaks at (K) | bonds broken | pieces |
| --- | --- | --- | --- |
| C(=Cc1cc2ccc3c(C=CPc4ccccc4)cc(C=CPc4ccccc4)c4ccc(c1C=CPc1ccccc1)c2c34)Pc1ccccc1 | 4000 | C–C, 4 C–H and 4 C–P | C22H13P2, 2 C6H6P, 2 C6H5, C2H2 and H |
| O=CON(BPC12CC3CC(CC(C3)C1)C2)C#CB[N+](=O)[O-] | 2500 | B–H, B–N, B–P and 2 N–O | C13H18B2NO3P, NO and H |
| FC(F)(F)NNC12CC(C3COC(C45CC(NNC(F)(F)F)(C4)C5)COC(C45CC(NNC(F)(F)F)(C4)C5)CO3)(C1)C2 | 3200 | 4 C–C, C–N, C–O and N–H | C22H30F6N6O2, CH2O, CF3 and H |
| CC(C)(C)C1CC12CC2C(C)(C)C | 2500 | 3 C–C | C7H12 and C6H12 |